## Computed isomers (gas phase, 298.15 K)

### C14H15BO2 (±3 kJ/mol)

isomer: enthalpy above the lowest of these (kJ/mol)
OB(O)[C@@H](Cc1ccccc1)c1ccccc1: 3.5
Cc1ccc([C@@H](B(O)O)c2ccccc2)cc1: 0.0

### C12H21N5OS (±1.2 kJ/mol)

CS[C@@H](OCc1nccc(NN)n1)[C@@H]1CCCNC1: 1.3
CS[C@@H](OCc1nccc(NN)n1)[C@H]1CCCNC1: 0.0

### C6H8F2O (±1.7 kJ/mol)

C=C(C)C(=O)CC(F)F: 54.7
C/C=C/C(=O)CC(F)F: 55.5
CO/C=C/C=C/C(F)F: 148.4
O=C1CCC[C@@H]1C(F)F: 0.0
C=CC[C@@H](C=O)C(F)F: 99.6
COCC1=C[C@@H]1C(F)F: 303.7